Calculated geometry (isolated molecules, Å, at the energy minimum)

48
C15H26N4O3
C 0.81 -3.26 -0.07
H 2.14 2.86 -3.75
H -1.32 3.10 -1.11
H 1.15 -0.45 -0.77
C -0.80 0.76 1.82
C -3.30 -5.34 3.38
H -0.12 1.99 -3.48
H 2.56 -1.37 0.98
H -1.84 1.09 1.85
C 0.23 1.45 -2.59
C 1.01 -0.09 0.25
N -1.07 1.11 -0.59
N 0.63 2.39 -1.53
N -0.06 -4.23 0.00
H 0.28 4.12 -2.67
O -2.20 -5.89 1.08
H 2.09 4.19 -0.21
O -2.25 -4.52 2.86
H 1.67 1.63 -0.24
H 2.66 4.47 -3.27
C 1.08 3.69 -2.04
C -1.78 -4.93 1.66
C -0.71 -4.03 1.19
H -0.67 -0.01 2.57
H -0.15 1.59 2.08
H -0.74 -0.45 -1.98
H 0.47 4.88 -0.32
H -0.31 2.84 0.33
H 3.12 3.07 -2.30
H 1.08 0.83 -2.89
H -1.03 -0.72 0.30
H -3.58 -4.89 4.33
C -0.22 -2.92 1.83
H 1.78 5.57 -1.27
N 0.76 -2.43 1.02
C 1.37 4.64 -0.89
C 2.32 3.51 -2.90
C -0.56 2.45 -0.66
H -0.47 -2.47 2.77
C -0.49 0.22 0.43
C 1.50 -1.19 1.19
C -0.92 0.63 -1.97
H -1.84 0.81 -2.52
O 1.84 1.01 0.50
H 1.51 -3.10 -0.87
H -4.14 -5.36 2.70
H -2.94 -6.36 3.53
H 1.42 -0.88 2.22
SMILES: COC(=O)c1cn(C[C@H](O)[C@@H](C)N2CCN(C(C)C)C2)cn1

15
C3H6BClO4
O 1.42 -0.29 -1.70
H 2.78 -0.82 0.32
O -1.20 -0.17 -1.74
H -0.95 -1.27 -0.00
C 1.73 -0.82 0.59
H 1.53 -0.14 1.41
B -1.03 0.88 0.47
H -2.07 1.58 -0.96
C -0.59 -0.34 -0.47
O -0.57 0.96 1.74
C 0.90 -0.47 -0.62
O -1.87 1.81 -0.04
H -0.92 1.72 2.21
Cl 1.31 -2.46 1.16
H -0.47 -0.17 -2.38
SMILES: O=C(CCl)[C@H](O)B(O)O

38
C16H16N4O2
N -0.82 -0.49 0.80
H 3.33 -0.24 -1.18
C -3.68 -1.31 -0.79
H -1.87 -3.87 -0.16
H -4.81 -0.31 -3.58
H -3.53 -4.05 0.41
C 2.96 1.38 0.15
C 1.91 2.11 0.72
H 3.24 -0.70 0.50
N -4.09 -2.18 -3.26
C 4.20 2.01 -0.02
C 1.32 -0.45 -0.42
H 3.51 5.07 1.24
H -0.13 1.90 0.12
N -3.55 -3.06 -2.38
C 2.12 3.44 1.11
C 2.78 -0.06 -0.26
N -4.20 -0.44 -1.60
C -2.59 -2.16 1.00
H 1.31 3.99 1.55
O -0.30 -2.62 1.39
H 1.22 -1.52 -0.55
C -1.12 -1.77 1.08
O -3.39 -1.05 0.49
C 4.40 3.32 0.36
H 5.37 3.78 0.22
H 5.01 1.44 -0.46
H -2.94 -2.37 2.00
C 3.36 4.04 0.93
C -4.38 -0.96 -2.84
C 0.54 -0.01 0.81
H 0.12 1.83 1.86
C -3.35 -2.62 -1.17
H -1.58 0.13 0.56
C -2.80 -3.34 0.03
H 0.89 0.04 -1.30
C 0.53 1.51 0.91
H 1.03 -0.43 1.70
SMILES: O=C(N[C@H]1CCc2ccccc2C1)[C@@H]1Cc2nncnc2O1